Conformers, calculated (isolated molecules, atoms numbered as in the SMILES, hydrogens last, ±0.1 kcal/mol):

N#Cc1c(C#Cn2ccc3c(C(N)=O)cccc32)ncc(Br)c1N

conformer: shape | energy above the lowest (kcal/mol)
- 1: C10-C11-C12-N13 -158°; C11-C12-N13-H27 172°; C21-C23-N24-H33 173° | 0.00
- 2: C10-C11-C12-N13 -26°; C11-C12-N13-H27 -169°; C21-C23-N24-H33 3° | 0.91
- 3: C10-C11-C12-N13 159°; C11-C12-N13-H27 -172°; C21-C23-N24-H33 8° | 0.94
- 4: C10-C11-C12-N13 27°; C11-C12-N13-H27 169°; C21-C23-N24-H33 -176° | 1.62

N#Cc1c(C(=O)Oc2cnsn2)ncn1C=O

- 1: C3-C4-C5-O6 -1°; C4-C5-O7-C8 179°; C5-O7-C8-C9 -36°; C14-N15-C16-O17 0° | 0.00
- 2: C3-C4-C5-O6 0°; C4-C5-O7-C8 -180°; C5-O7-C8-C9 5°; C14-N15-C16-O17 0° | 0.11
- 3: C3-C4-C5-O6 -180°; C4-C5-O7-C8 -179°; C5-O7-C8-C9 -33°; C14-N15-C16-O17 0° | 0.23
- 4: C3-C4-C5-O6 179°; C4-C5-O7-C8 175°; C5-O7-C8-C9 107°; C14-N15-C16-O17 0° | 0.70
- 5: C3-C4-C5-O6 -1°; C4-C5-O7-C8 179°; C5-O7-C8-C9 0°; C14-N15-C16-O17 179° | 2.64

N#Cc1c([C@H](Br)NO)n[nH]c1C(F)F

- 1: C3-C4-C5-Br6 -87°; C4-C5-N7-O8 176°; C5-N7-O8-H17 -53°; N10-C11-C12-F13 88° | 0.00
- 2: C3-C4-C5-Br6 -89°; C4-C5-N7-O8 176°; C5-N7-O8-H17 124°; N10-C11-C12-F13 90° | 0.76
- 3: C3-C4-C5-Br6 57°; C4-C5-N7-O8 65°; C5-N7-O8-H17 -125°; N10-C11-C12-F13 -82° | 1.55
- 4: C3-C4-C5-Br6 77°; C4-C5-N7-O8 -75°; C5-N7-O8-H17 124°; N10-C11-C12-F13 33° | 2.45
- 5: C3-C4-C5-Br6 -70°; C4-C5-N7-O8 -73°; C5-N7-O8-H17 106°; N10-C11-C12-F13 87° | 3.55